Effects of one substituent, computed (isolated molecules, 298.15 K, from a machine-learned potential, ±2 kJ/mol)

**Bond dissociation enthalpy**

substituent,molecule,product,bond dissociation enthalpy (kJ/mol)
cyclopropyl,FC(F)(F)OCOC(=S)CC1CC1,FC(F)(F)OCOC(=S)[CH]C1CC1 + [H],351.4
fluoro,FCC(=S)OCOC(F)(F)F,F[CH]C(=S)OCOC(F)(F)F + [H],354.7
isopropyl,CC(C)CC(=S)OCOC(F)(F)F,CC(C)[CH]C(=S)OCOC(F)(F)F + [H],363.0
2-hydroxyethyl,OCCCC(=S)OCOC(F)(F)F,OCC[CH]C(=S)OCOC(F)(F)F + [H],364.0
H,CC(=S)OCOC(F)(F)F,[CH2]C(=S)OCOC(F)(F)F + [H],378.4
methylsulfonyl,CS(=O)(=O)CC(=S)OCOC(F)(F)F,CS(=O)(=O)[CH]C(=S)OCOC(F)(F)F + [H],394.4

**Deprotonation enthalpy**

substituent,molecule,product,deprotonation enthalpy (kJ/mol)
cyanomethyl,N#CCN(CC#N)C(=O)O,N#CCN(CC#N)C(=O)[O-],1344.5
dihydroxyboryl,N#CCN(B(O)O)C(=O)O,N#CCN(B(O)O)C(=O)[O-],1345.5
2-thienyl,N#CCN(C(=O)O)c1cccs1,N#CCN(C(=O)[O-])c1cccs1,1345.6
4-chlorophenyl,N#CCN(C(=O)O)c1ccc(Cl)cc1,N#CCN(C(=O)[O-])c1ccc(Cl)cc1,1351.4
propynyl,CC#CN(CC#N)C(=O)O,CC#CN(CC#N)C(=O)[O-],1367.5
phenyl,N#CCN(C(=O)O)c1ccccc1,N#CCN(C(=O)[O-])c1ccccc1,1368.0
methoxycarbonyl,COC(=O)N(CC#N)C(=O)O,COC(=O)N(CC#N)C(=O)[O-],1374.6
trimethylsilyl,C[Si](C)(C)N(CC#N)C(=O)O,C[Si](C)(C)N(CC#N)C(=O)[O-],1376.3
propargyl,C#CCN(CC#N)C(=O)O,C#CCN(CC#N)C(=O)[O-],1378.2
H,N#CCNC(=O)O,N#CCNC(=O)[O-],1398.2

**Proton affinity**

substituent,molecule,product,proton affinity (kJ/mol)
cyano,N#CN1CCC(Cc2ccccc2)C1,N#C[NH+]1CCC(Cc2ccccc2)C1,855.7
nitro,O=[N+]([O-])N1CCC(Cc2ccccc2)C1,O=[N+]([O-])[NH+]1CCC(Cc2ccccc2)C1,860.5
trifluoromethyl,FC(F)(F)N1CCC(Cc2ccccc2)C1,FC(F)(F)[NH+]1CCC(Cc2ccccc2)C1,903.3
fluoro,FN1CCC(Cc2ccccc2)C1,F[NH+]1CCC(Cc2ccccc2)C1,910.4
ethynyl,C#CN1CCC(Cc2ccccc2)C1,C#C[NH+]1CCC(Cc2ccccc2)C1,922.2
chloro,ClN1CCC(Cc2ccccc2)C1,Cl[NH+]1CCC(Cc2ccccc2)C1,929.1
mercapto,SN1CCC(Cc2ccccc2)C1,S[NH+]1CCC(Cc2ccccc2)C1,939.0
bromo,BrN1CCC(Cc2ccccc2)C1,Br[NH+]1CCC(Cc2ccccc2)C1,939.6
methoxy,CON1CCC(Cc2ccccc2)C1,CO[NH+]1CCC(Cc2ccccc2)C1,940.3
hydroxy,ON1CCC(Cc2ccccc2)C1,O[NH+]1CCC(Cc2ccccc2)C1,948.6
acetoxy,CC(=O)ON1CCC(Cc2ccccc2)C1,CC(=O)O[NH+]1CCC(Cc2ccccc2)C1,963.5
vinyl,C=CN1CCC(Cc2ccccc2)C1,C=C[NH+]1CCC(Cc2ccccc2)C1,965.0
acetamido,CC(=O)NN1CCC(Cc2ccccc2)C1,CC(=O)N[NH+]1CCC(Cc2ccccc2)C1,965.2
methylthio,CSN1CCC(Cc2ccccc2)C1,CS[NH+]1CCC(Cc2ccccc2)C1,966.9
amino,NN1CCC(Cc2ccccc2)C1,N[NH+]1CCC(Cc2ccccc2)C1,975.0
dimethylamino,CN(C)N1CCC(Cc2ccccc2)C1,CN(C)[NH+]1CCC(Cc2ccccc2)C1,976.3
phenyl,c1ccc(CC2CCN(c3ccccc3)C2)cc1,c1ccc(CC2CC[NH+](c3ccccc3)C2)cc1,977.0
hydroxymethyl,OCN1CCC(Cc2ccccc2)C1,OC[NH+]1CCC(Cc2ccccc2)C1,982.0
H,c1ccc(CC2CCNC2)cc1,c1ccc(CC2CC[NH2+]C2)cc1,983.0
aminomethyl,NCN1CCC(Cc2ccccc2)C1,NC[NH+]1CCC(Cc2ccccc2)C1,987.4
methyl,CN1CCC(Cc2ccccc2)C1,C[NH+]1CCC(Cc2ccccc2)C1,996.0
cyclopropyl,c1ccc(CC2CCN(C3CC3)C2)cc1,c1ccc(CC2CC[NH+](C3CC3)C2)cc1,998.0
tert-butyl,CC(C)(C)N1CCC(Cc2ccccc2)C1,CC(C)(C)[NH+]1CCC(Cc2ccccc2)C1,1004.7
ethyl,CCN1CCC(Cc2ccccc2)C1,CC[NH+]1CCC(Cc2ccccc2)C1,1005.7
isopropyl,CC(C)N1CCC(Cc2ccccc2)C1,CC(C)[NH+]1CCC(Cc2ccccc2)C1,1006.6